Computed proton affinities of CCc1ccc(CO)cc1 (gas phase, 298.15 K, ±2 kJ/mol):

ion formed: atom | proton affinity (kJ/mol)
CCc1ccc(C[OH2+])cc1: O | 811